Reaction thermochemistry (computed, gas phase, 298.15 K, ±0.04 eV):

reaction: type | ΔH (eV)
- CN(C)c1cccc(C(=O)OCN)c1 + methane (C) = Cc1cccc(N(C)C)c1 + NCOC=O: exchange of groups with methane | 0.529
- COC(=O)COC(=O)c1cccc(Br)c1 + water (O) = COC(=O)CO + O=C(O)c1cccc(Br)c1: hydrolysis of the C(=O)-O bond | 0.059
- COC(=O)COC(=O)c1cccc(C#N)c1 + chlorine (ClCl) = COC(=O)COC(=O)c1cccc(C#N)c1Cl + hydrogen chloride (Cl): chlorination of the aromatic ring | -0.980
- COC(=O)COC(=O)c1cccc(C(=O)O)c1 + chlorine (ClCl) = COC(=O)COC(=O)c1cccc(C(=O)O)c1Cl + hydrogen chloride (Cl): chlorination of the aromatic ring | -0.789
- COC(=O)COC(=O)c1cccc(C(C)=O)c1 + methane (C) = ethane (CC) + COC(=O)COC(=O)c1cccc(C=O)c1: exchange of groups with methane | 0.394
- COC(=O)COC(=O)c1cccc(C(F)(F)F)c1 + chlorine (ClCl) = COC(=O)COC(=O)c1ccc(Cl)c(C(F)(F)F)c1 + hydrogen chloride (Cl): chlorination of the aromatic ring | -1.128
- COC(=O)COC(=O)c1cccc(C)c1 + water (O) = methanol (CO) + Cc1cccc(C(=O)OCC(=O)O)c1: hydrolysis of the C(=O)-O bond | 0.226
- COC(=O)COC(=O)c1cccc(C2CC2)c1 + chlorine (ClCl) = COC(=O)COC(=O)c1cccc(C2CC2Cl)c1 + hydrogen chloride (Cl): chlorination of a saturated carbon | -1.200